Bonds broken and formed (calculated, gas phase, 298.15 K, bond dissociation enthalpies in kcal/mol, ±0.5 kcal/mol)

C#CC(C)(C)CC(=O)O + hydrogen chloride, Cl → chloroacetylene, C#CCl + CC(C)CC(=O)O; broken C-C in C#CC(C)(C)CC(=O)O 120.6, Cl-H in hydrogen chloride, Cl 103.0; formed C-Cl in chloroacetylene, C#CCl 109.6, C-H in CC(C)CC(=O)O 97.1; ΔH 223.6 - 206.7 = 16.9 kcal/mol

NC1CN(S)CCO1 + bromine, BrBr → SN1CCOC(Br)C1 + NBr; broken C-N in NC1CN(S)CCO1 91.1, Br-Br in bromine, BrBr 46.0; formed C-Br in SN1CCOC(Br)C1 67.8, N-Br in NBr 52.1; ΔH 137.1 - 119.9 = 17.2 kcal/mol

CC(Br)c1cccs1 + hydrogen, [H][H] → methane, C + BrCc1cccs1; broken C-C in CC(Br)c1cccs1 76.2, H-H in hydrogen, [H][H] 104.1; formed C-H in methane, C 104.7, C-H in BrCc1cccs1 85.5; ΔH 180.3 - 190.2 = -9.9 kcal/mol

2-nitrosooxyfuran, O=NOc1ccco1 + hydrogen chloride, Cl → 2-chlorofuran, Clc1ccco1 + O=NO; broken C-O in 2-nitrosooxyfuran, O=NOc1ccco1 79.7, Cl-H in hydrogen chloride, Cl 103.0; formed C-Cl in 2-chlorofuran, Clc1ccco1 101.1, O-H in O=NO 78.9; ΔH 182.7 - 180.0 = 2.7 kcal/mol